Computed reaction enthalpies from bond strengths (gas phase, 298.15 K, bond dissociation enthalpies in kJ/mol, from a machine-learned potential, ±3 kJ/mol)

C=CCOC(=O)C(O)Cc1ccccc1 + chlorine (ClCl) -> vinyl chloride (C=CCl) + O=C(OCCl)C(O)Cc1ccccc1
Broken: C-C in C=CCOC(=O)C(O)Cc1ccccc1 420.5, Cl-Cl in chlorine (ClCl) 242.0
Formed: C-Cl in vinyl chloride (C=CCl) 396.0, C-Cl in O=C(OCCl)C(O)Cc1ccccc1 344.9
ΔH = 662.5 - 740.9 = -78.4 kJ/mol